Relaxed molecules: calculated positions (Å); atoms in the order of the SMILES, hydrogens last

## CC(C)(C)/C=C/OCC1CCC1

Bonds of each atom but hydrogen, with their lengths:
C1: C2 1.523, H13 1.090, H14 1.091, H15 1.091
C2: C1 1.523, C3 1.532, C4 1.531, C5 1.509
C3: C2 1.532, H16 1.091, H17 1.090, H18 1.091
C4: C2 1.531, H19 1.092, H20 1.091, H21 1.091
C5: C2 1.509, C6 1.336, H22 1.084
C6: C5 1.336, O7 1.358, H23 1.080
O7: C6 1.358, C8 1.419
C8: O7 1.419, C9 1.501, H24 1.096, H25 1.095
C9: C8 1.501, C10 1.544, C12 1.545, H26 1.090
C10: C9 1.544, C11 1.545, H27 1.091, H28 1.086
C11: C10 1.545, C12 1.546, H29 1.086, H30 1.089
C12: C9 1.545, C11 1.546, H31 1.088, H32 1.091

Double bond: C5=C6

C5=C6 E: C2 and O7 on opposite sides

{"atoms": ["C", "C", "C", "C", "C", "C", "O", "C", "C", "C", "C", "C", "H", "H", "H", "H", "H", "H", "H", "H", "H", "H", "H", "H", "H", "H", "H", "H", "H", "H", "H", "H"],
 "positions": [[3.263, 1.051, -1.415], [1.824, 1.514, -1.604], [1.743, 3.019, -1.328], [1.401, 1.255, -3.052], [0.858, 0.807, -0.685], [1.199, -0.123, 0.211], [0.38, -0.786, 1.068], [-0.998, -0.455, 1.005], [-1.722, -1.292, 2.019], [-1.842, -2.812, 1.778], [-3.284, -2.737, 2.328], [-3.265, -1.219, 2.036], [3.916, 1.59, -2.102], [3.614, 1.243, -0.4], [3.369, -0.015, -1.62], [0.722, 3.381, -1.455], [2.057, 3.24, -0.308], [2.385, 3.571, -2.016], [2.048, 1.798, -3.744], [1.46, 0.191, -3.287], [0.374, 1.582, -3.222], [-0.178, 1.108, -0.787], [2.219, -0.45, 0.348], [-1.131, 0.614, 1.206], [-1.379, -0.661, -0.001], [-1.319, -1.096, 3.013], [-1.836, -3.03, 0.709], [-1.131, -3.463, 2.278], [-4.047, -3.337, 1.84], [-3.31, -2.93, 3.399], [-3.737, -0.55, 2.752], [-3.654, -1.007, 1.039]]}

## CC(=O)Cc1ccnc(CF)n1

Bonds of each atom but hydrogen, with their lengths:
C1: C2 1.501, H13 1.091, H14 1.084, H15 1.092
C2: C1 1.501, O3 1.210, C4 1.528
O3: C2 1.210
C4: C2 1.528, C5 1.502, H16 1.087, H17 1.087
C5: C4 1.502, C6 1.393, N12 1.335
C6: C5 1.393, C7 1.383, H18 1.080
C7: C6 1.383, N8 1.337, H19 1.082
N8: C7 1.337, C9 1.330
C9: N8 1.330, C10 1.504, N12 1.335
C10: C9 1.504, F11 1.380, H20 1.086, H21 1.090
F11: C10 1.380
N12: C5 1.335, C9 1.335

Double bond: C2=O3
Aromatic bonds: C5:C6, C5:N12, C6:C7, C7:N8, N8:C9, C9:N12

{"atoms": ["C", "C", "O", "C", "C", "C", "C", "N", "C", "C", "F", "N", "H", "H", "H", "H", "H", "H", "H", "H", "H"],
 "positions": [[-2.435, -0.692, 1.226], [-1.311, -0.142, 2.055], [-1.464, 0.715, 2.895], [0.082, -0.699, 1.766], [0.648, 0.004, 0.566], [1.359, 1.196, 0.688], [1.813, 1.779, -0.481], [1.569, 1.254, -1.686], [0.87, 0.122, -1.692], [0.6, -0.492, -3.038], [-0.72, -0.883, -3.132], [0.407, -0.54, -0.629], [-2.593, -1.738, 1.493], [-3.342, -0.125, 1.404], [-2.163, -0.677, 0.169], [0.699, -0.517, 2.642], [0.025, -1.763, 1.549], [1.542, 1.642, 1.654], [2.383, 2.698, -0.464], [0.809, 0.236, -3.816], [1.22, -1.378, -3.175]]}

## N#Cc1ccc(/C=C\Cc2ccccc2)cc1

Bonds of each atom but hydrogen, with their lengths:
N1: C2 1.158
C2: N1 1.158, C3 1.434
C3: C2 1.434, C4 1.397, C17 1.395
C4: C3 1.397, C5 1.384, H18 1.082
C5: C4 1.384, C6 1.400, H19 1.082
C6: C5 1.400, C7 1.472, C16 1.400
C7: C6 1.472, C8 1.339, H20 1.084
C8: C7 1.339, C9 1.496, H21 1.084
C9: C8 1.496, C10 1.515, H22 1.092, H23 1.093
C10: C9 1.515, C11 1.396, C15 1.393
C11: C10 1.396, C12 1.388, H24 1.084
C12: C11 1.388, C13 1.392, H25 1.081
C13: C12 1.392, C14 1.387, H26 1.081
C14: C13 1.387, C15 1.394, H27 1.081
C15: C10 1.393, C14 1.394, H28 1.082
C16: C6 1.400, C17 1.387, H29 1.082
C17: C3 1.395, C16 1.387, H30 1.080

Double bond: C7=C8
Triple bond: N1#C2
Aromatic bonds: C3:C4, C3:C17, C4:C5, C5:C6, C6:C16, C10:C11, C10:C15, C11:C12, C12:C13, C13:C14, C14:C15, C16:C17

C7=C8 Z: C6 and C9 on the same side

{"atoms": ["N", "C", "C", "C", "C", "C", "C", "C", "C", "C", "C", "C", "C", "C", "C", "C", "C", "H", "H", "H", "H", "H", "H", "H", "H", "H", "H", "H", "H", "H"],
 "positions": [[-4.723, 3.386, -2.335], [-3.694, 2.867, -2.22], [-2.416, 2.232, -2.08], [-1.373, 2.561, -2.949], [-0.142, 1.946, -2.805], [0.086, 1.008, -1.791], [1.418, 0.392, -1.679], [2.069, 0.069, -0.554], [1.614, 0.304, 0.852], [1.152, -0.941, 1.581], [1.119, -0.945, 2.977], [0.665, -2.055, 3.676], [0.24, -3.188, 2.987], [0.274, -3.198, 1.6], [0.727, -2.08, 0.901], [-0.976, 0.672, -0.943], [-2.216, 1.279, -1.081], [-1.538, 3.293, -3.728], [0.664, 2.2, -3.48], [1.925, 0.22, -2.622], [3.044, -0.391, -0.663], [0.814, 1.047, 0.87], [2.447, 0.734, 1.414], [1.453, -0.068, 3.519], [0.646, -2.04, 4.757], [-0.11, -4.055, 3.529], [-0.049, -4.074, 1.055], [0.755, -2.099, -0.18], [-0.842, -0.089, -0.186], [-3.031, 1.012, -0.424]]}

## C=C[C@@H](CF)C[C@H](C=C)c1ccco1

Bonds of each atom but hydrogen, with their lengths:
C1: C2 1.332, H15 1.081, H16 1.082
C2: C1 1.332, C3 1.499, H17 1.088
C3: C2 1.499, C4 1.519, C6 1.530, H18 1.094
C4: C3 1.519, F5 1.388, H19 1.089, H20 1.092
F5: C4 1.388
C6: C3 1.530, C7 1.536, H21 1.093, H22 1.090
C7: C6 1.536, C8 1.504, C10 1.491, H23 1.091
C8: C7 1.504, C9 1.331, H24 1.085
C9: C8 1.331, H25 1.082, H26 1.080
C10: C7 1.491, C11 1.357, O14 1.364
C11: C10 1.357, C12 1.434, H27 1.075
C12: C11 1.434, C13 1.354, H28 1.075
C13: C12 1.354, O14 1.362, H29 1.073
O14: C10 1.364, C13 1.362

Double bonds: C1=C2, C8=C9
Aromatic bonds: C10:C11, C10:O14, C11:C12, C12:C13, C13:O14

C3 [C@@H]: H18, C4, C6 clockwise seen from C2
C7 [C@H]: H23, C8, C10 anticlockwise seen from C6

{"atoms": ["C", "C", "C", "C", "F", "C", "C", "C", "C", "C", "C", "C", "C", "O", "H", "H", "H", "H", "H", "H", "H", "H", "H", "H", "H", "H", "H", "H", "H"],
 "positions": [[2.699, -1.223, -0.057], [2.33, 0.051, -0.177], [1.308, 0.726, 0.688], [1.989, 1.832, 1.475], [1.074, 2.472, 2.299], [0.157, 1.293, -0.145], [-0.645, 0.211, -0.884], [-1.747, 0.842, -1.69], [-1.799, 0.823, -3.02], [-1.189, -0.798, 0.07], [-1.084, -2.148, 0.161], [-1.832, -2.536, 1.321], [-2.329, -1.391, 1.845], [-1.948, -0.319, 1.097], [3.44, -1.66, -0.711], [2.26, -1.86, 0.699], [2.779, 0.665, -0.955], [0.913, -0.001, 1.403], [2.778, 1.429, 2.108], [2.411, 2.586, 0.807], [0.553, 1.995, -0.883], [-0.514, 1.852, 0.508], [0.018, -0.327, -1.563], [-2.524, 1.343, -1.123], [-1.035, 0.325, -3.603], [-2.604, 1.3, -3.56], [-0.542, -2.783, -0.517], [-1.976, -3.528, 1.709], [-2.939, -1.173, 2.7]]}

## C=C(C)C(=O)C(=O)NC(C)=O

Bonds of each atom but hydrogen, with their lengths:
C1: C2 1.341, H12 1.081, H13 1.077
C2: C1 1.341, C3 1.500, C4 1.478
C3: C2 1.500, H14 1.089, H15 1.086, H16 1.090
C4: C2 1.478, O5 1.217, C6 1.552
O5: C4 1.217
C6: C4 1.552, O7 1.211, N8 1.368
O7: C6 1.211
N8: C6 1.368, C9 1.404, H17 1.012
C9: N8 1.404, C10 1.498, O11 1.208
C10: C9 1.498, H18 1.087, H19 1.087, H20 1.084
O11: C9 1.208

Double bonds: C1=C2, C4=O5, C6=O7, C9=O11

{"atoms": ["C", "C", "C", "C", "O", "C", "O", "N", "C", "C", "O", "H", "H", "H", "H", "H", "H", "H", "H", "H"],
 "positions": [[-0.492, -1.996, -1.613], [-1.262, -0.912, -1.439], [-2.556, -0.712, -2.17], [-0.934, 0.155, -0.471], [-1.734, 1.04, -0.228], [0.426, 0.208, 0.274], [1.38, -0.482, -0.009], [0.387, 1.153, 1.262], [1.39, 1.541, 2.164], [2.701, 0.818, 2.118], [1.142, 2.435, 2.937], [-0.804, -2.765, -2.306], [0.436, -2.128, -1.083], [-2.536, 0.212, -2.746], [-2.739, -1.545, -2.842], [-3.386, -0.626, -1.469], [-0.473, 1.682, 1.324], [2.554, -0.253, 2.234], [3.176, 0.962, 1.151], [3.323, 1.213, 2.913]]}

## N#C[C@@](O)(C[SiH3])[C@H]1CO1

Bonds of each atom but hydrogen, with their lengths:
N1: C2 1.156
C2: N1 1.156, C3 1.483
C3: C2 1.483, O4 1.415, C5 1.524, C7 1.515
O4: C3 1.415, H10 0.964
C5: C3 1.524, Si6 1.884, H11 1.090, H12 1.092
Si6: C5 1.884, H13 1.473, H14 1.474, H15 1.476
C7: C3 1.515, C8 1.460, O9 1.423, H16 1.086
C8: C7 1.460, O9 1.435, H17 1.082, H18 1.083
O9: C7 1.423, C8 1.435

Triple bond: N1#C2

{"atoms": ["N", "C", "C", "O", "C", "Si", "C", "C", "O", "H", "H", "H", "H", "H", "H", "H", "H", "H"],
 "positions": [[0.695, 1.599, 2.162], [0.235, 1.281, 1.15], [-0.344, 0.856, -0.148], [-1.122, 1.911, -0.682], [0.771, 0.564, -1.145], [1.928, -0.862, -0.725], [-1.236, -0.352, 0.049], [-1.287, -1.134, 1.281], [-2.293, -0.156, 0.981], [-1.885, 2.027, -0.104], [1.357, 1.474, -1.276], [0.291, 0.358, -2.104], [2.574, -0.642, 0.58], [2.946, -0.944, -1.788], [1.17, -2.128, -0.682], [-1.536, -0.815, -0.886], [-0.638, -0.875, 2.107], [-1.626, -2.161, 1.228]]}